## Conformers, calculated (gas phase, atoms numbered as in the SMILES, hydrogens last, ±0.1 kcal/mol)

### NCc1ccoc1

conformer: shape, energy above the lowest (kcal/mol)
1: H8-N1-C2-C3 179°; N1-C2-C3-C4 -54°, 0.00
2: H8-N1-C2-C3 -62°; N1-C2-C3-C4 66°, 0.16
3: H8-N1-C2-C3 55°; N1-C2-C3-C4 -102°, 1.55

### NCc1cocc1C(=O)O

1: H11-N1-C2-C3 65°; N1-C2-C3-C4 -127°; C6-C7-C8-O9 -16°; C7-C8-O10-H17 -8°; hydrogen bond O10-H···N1 1.76 Å, 0.00
2: H11-N1-C2-C3 66°; N1-C2-C3-C4 114°; C6-C7-C8-O9 -177°; C7-C8-O10-H17 -180°, 0.83
3: H11-N1-C2-C3 -172°; N1-C2-C3-C4 113°; C6-C7-C8-O9 -177°; C7-C8-O10-H17 -179°; hydrogen bond N1-H···O9 2.26 Å, 1.66
4: H11-N1-C2-C3 54°; N1-C2-C3-C4 -109°; C6-C7-C8-O9 -1°; C7-C8-O10-H17 179°, 2.23
5: H11-N1-C2-C3 60°; N1-C2-C3-C4 0°; C6-C7-C8-O9 -180°; C7-C8-O10-H17 -180°, 2.43

### NCc1cocc1C(F)(F)F

1: H12-N1-C2-C3 62°; N1-C2-C3-C4 101°; C6-C7-C8-F9 -125°, 0.00
2: H12-N1-C2-C3 -64°; N1-C2-C3-C4 -96°; C6-C7-C8-F9 -117°, 0.82

### NCc1cocc1C(N)=O

1: H11-N1-C2-C3 177°; N1-C2-C3-C4 -118°; C6-C7-C8-N9 166°; C7-C8-N9-H17 -173°; hydrogen bond N9-H···N1 1.99 Å, 0.00
2: H11-N1-C2-C3 63°; N1-C2-C3-C4 109°; C6-C7-C8-N9 20°; C7-C8-N9-H17 173°; hydrogen bond N1-H···O10 2.22 Å, 2.83
3: H11-N1-C2-C3 -69°; N1-C2-C3-C4 -107°; C6-C7-C8-N9 -20°; C7-C8-N9-H17 -23°; hydrogen bond N1-H···O10 2.20 Å, 3.62

### NCc1cocc1C=O

1: H10-N1-C2-C3 52°; N1-C2-C3-C4 -116°; C6-C7-C8-O9 178°; hydrogen bond N1-H···O9 2.29 Å, 0.00
2: H10-N1-C2-C3 -72°; N1-C2-C3-C4 -116°; C6-C7-C8-O9 177°; hydrogen bond N1-H···O9 2.25 Å, 0.74
3: H10-N1-C2-C3 -60°; N1-C2-C3-C4 0°; C6-C7-C8-O9 180°, 1.70
4: H10-N1-C2-C3 180°; N1-C2-C3-C4 -123°; C6-C7-C8-O9 0°, 2.48
5: H10-N1-C2-C3 73°; N1-C2-C3-C4 -104°; C6-C7-C8-O9 -170°, 2.94

### NCc1cocc1Cc1ccccc1

1: H15-N1-C2-C3 -177°; N1-C2-C3-C4 -121°; C6-C7-C8-C9 -122°; C7-C8-C9-C10 54°, 0.00
2: H15-N1-C2-C3 53°; N1-C2-C3-C4 -95°; C6-C7-C8-C9 118°; C7-C8-C9-C10 -54°, 0.16
3: H15-N1-C2-C3 176°; N1-C2-C3-C4 -13°; C6-C7-C8-C9 118°; C7-C8-C9-C10 -43°, 1.14
4: H15-N1-C2-C3 63°; N1-C2-C3-C4 108°; C6-C7-C8-C9 3°; C7-C8-C9-C10 84°, 1.68
5: H15-N1-C2-C3 -61°; N1-C2-C3-C4 112°; C6-C7-C8-C9 -60°; C7-C8-C9-C10 99°, 1.90